Effects of one substituent (computed, gas phase, 298.15 K, from a machine-learned potential, ±2 kJ/mol):

**Bond dissociation enthalpy**

substituent     molecule                product                          bond dissociation enthalpy (kJ/mol)
carbamoyl       COC(=O)C(C)CC(N)=O      COC(=O)C(C)[CH]C(N)=O + [H]      402
dimethylamino   COC(=O)C(C)CN(C)C       COC(=O)C(C)[CH]N(C)C + [H]       386
bromo           COC(=O)C(C)CBr          COC(=O)C(C)[CH]Br + [H]          417
methyl          CCC(C)C(=O)OC           C[CH]C(C)C(=O)OC + [H]           417
vinyl           C=CCC(C)C(=O)OC         C=C[CH]C(C)C(=O)OC + [H]         363
methylsulfonyl  COC(=O)C(C)CS(C)(=O)=O  COC(=O)C(C)[CH]S(C)(=O)=O + [H]  425
ethynyl         C#CCC(C)C(=O)OC         C#C[CH]C(C)C(=O)OC + [H]         376
isopropyl       COC(=O)C(C)CC(C)C       COC(=O)C(C)[CH]C(C)C + [H]       420
methoxy         COCC(C)C(=O)OC          CO[CH]C(C)C(=O)OC + [H]          402
aminomethyl     COC(=O)C(C)CCN          COC(=O)C(C)[CH]CN + [H]          419
hydroxymethyl   COC(=O)C(C)CCO          COC(=O)C(C)[CH]CO + [H]          417
cyano           COC(=O)C(C)CC#N         COC(=O)C(C)[CH]C#N + [H]         393

substituent      molecule                          product                                   bond dissociation enthalpy (kJ/mol)
cyano            N#Cc1nc2ccc(CO)cc2[nH]1           N#Cc1nc2c[c]c(CO)cc2[nH]1 + [H]           474
fluoro           OCc1ccc2nc(F)[nH]c2c1             OCc1[c]cc2nc(F)[nH]c2c1 + [H]             473
methoxycarbonyl  COC(=O)c1nc2ccc(CO)cc2[nH]1       COC(=O)c1nc2c[c]c(CO)cc2[nH]1 + [H]       474
dimethylamino    CN(C)c1nc2ccc(CO)cc2[nH]1         CN(C)c1nc2c[c]c(CO)cc2[nH]1 + [H]         473
methylsulfonyl   CS(=O)(=O)c1nc2ccc(CO)cc2[nH]1    CS(=O)(=O)c1nc2c[c]c(CO)cc2[nH]1 + [H]    473
hydroxy          OCc1ccc2nc(O)[nH]c2c1             OCc1[c]cc2nc(O)[nH]c2c1 + [H]             474
carbamoyl        NC(=O)c1nc2ccc(CO)cc2[nH]1        NC(=O)c1nc2c[c]c(CO)cc2[nH]1 + [H]        473
acetyl           CC(=O)c1nc2ccc(CO)cc2[nH]1        CC(=O)c1nc2c[c]c(CO)cc2[nH]1 + [H]        474
nitro            O=[N+]([O-])c1nc2ccc(CO)cc2[nH]1  O=[N+]([O-])c1nc2c[c]c(CO)cc2[nH]1 + [H]  474
amino            Nc1nc2ccc(CO)cc2[nH]1             Nc1nc2c[c]c(CO)cc2[nH]1 + [H]             473
benzyl           OCc1ccc2nc(Cc3ccccc3)[nH]c2c1     OCc1[c]cc2nc(Cc3ccccc3)[nH]c2c1 + [H]     473
cyclopropyl      OCc1ccc2nc(C3CC3)[nH]c2c1         OCc1[c]cc2nc(C3CC3)[nH]c2c1 + [H]         473

**Deprotonation enthalpy**

substituent      molecule                 product                      deprotonation enthalpy (kJ/mol)
formyl           COC(=O)CC(=O)NCC=O       COC(=O)[CH-]C(=O)NCC=O       1416
acetoxy          COC(=O)CC(=O)NCOC(C)=O   COC(=O)[CH-]C(=O)NCOC(C)=O   1420
ethyl            CCCNC(=O)CC(=O)OC        CCCNC(=O)[CH-]C(=O)OC        1444
fluoromethyl     COC(=O)CC(=O)NCCF        COC(=O)[CH-]C(=O)NCCF        1430
acetyl           COC(=O)CC(=O)NCC(C)=O    COC(=O)[CH-]C(=O)NCC(C)=O    1416
phenyl           COC(=O)CC(=O)NCc1ccccc1  COC(=O)[CH-]C(=O)NCc1ccccc1  1433
amino            COC(=O)CC(=O)NCN         COC(=O)[CH-]C(=O)NCN         1432
H                CNC(=O)CC(=O)OC          CNC(=O)[CH-]C(=O)OC          1448
cyclopropyl      COC(=O)CC(=O)NCC1CC1     COC(=O)[CH-]C(=O)NCC1CC1     1443
carboxy          COC(=O)CC(=O)NCC(=O)O    COC(=O)[CH-]C(=O)NCC(=O)O    1371
methoxycarbonyl  COC(=O)CNC(=O)CC(=O)OC   COC(=O)[CH-]C(=O)NCC(=O)OC   1432
mercapto         COC(=O)CC(=O)NCS         COC(=O)[CH-]C(=O)NCS         1429